## Conformers of CC(=O)N(C(C)=O)[C@@H]1CCOC[C@H](Cl)C1 (computed, isolated molecules, atoms numbered as in the SMILES, hydrogens last, machine-learned potential, ±0.1 kcal/mol)

{"conformer": "1", "shape": "C1-C2-N4-C5 -18°; C2-N4-C5-C6 176°; C2-N4-C8-C9 76°", "delta_e_kcal_per_mol": 0.00}
{"conformer": "2", "shape": "C1-C2-N4-C5 6°; C2-N4-C5-C6 168°; C2-N4-C8-C9 56°", "delta_e_kcal_per_mol": 0.54}
{"conformer": "3", "shape": "C1-C2-N4-C5 8°; C2-N4-C5-C6 -168°; C2-N4-C8-C9 67°", "delta_e_kcal_per_mol": 2.61}
{"conformer": "4", "shape": "C1-C2-N4-C5 4°; C2-N4-C5-C6 36°; C2-N4-C8-C9 -144°", "delta_e_kcal_per_mol": 2.76}
{"conformer": "5", "shape": "C1-C2-N4-C5 162°; C2-N4-C5-C6 -8°; C2-N4-C8-C9 90°", "delta_e_kcal_per_mol": 2.87}